**Isomers, computed (gas phase, 298.15 K, from a machine-learned potential, ±1.4 kJ/mol)**

**C3H8BNO4S**

isomer: enthalpy above the lowest of these (kJ/mol)
CS(=O)(=O)[N@]1C[C@H]1B(O)O: 67.5
CS(=O)(=O)[C@H]1C[N@@]1B(O)O: 24.6
CS(=O)(=O)C(=N)CB(O)O: 0.0

**C12H17N**

C[C@@H]1CC[C@H](c2ccncc2)CC1: 10.4
C[C@@H]1CC[C@@H](c2ccncc2)CC1: 0.0